**Electron affinities of radicals (computed, isolated molecules, 298.15 K, ±0.5 kcal/mol)**

radical,anion,electron affinity (kcal/mol)
CCC1CN([O])CCO1,CCC1CN([O-])CCO1,17.2
[NH]N1CCOCC1,[NH-]N1CCOCC1,7.1
N#C[C]1CCC(C2CC2)C1,N#C[C-]1CCC(C2CC2)C1,26.7
Cc1ccc2c(c1)[N]C=N2,Cc1ccc2nc[n-]c2c1,70.4
[CH2]C(=O)N1CCC(C(C)(C)C)C1,[CH2-]C(=O)N1CCC(C(C)(C)C)C1,34.9